Calculated electron affinities of radicals (isolated molecules, 298.15 K, machine-learned potential, ±2 kJ/mol)

radical: anion; electron affinity (kJ/mol)
CC(C)n1nnnc1OB([O])O: CC(C)n1nnnc1OB([O-])O; 409
CC(C)n1nnnc1[S]: CC(C)n1nnnc1[S-]; 314
CC(C1([N+](=O)[O-])CC(C)(B([O])O)C1)C1(C(F)(F)F)CO1: CC(C1([N+](=O)[O-])CC(C)(B([O-])O)C1)C1(C(F)(F)F)CO1; 339